Conformers, computed (gas phase, atoms numbered as in the SMILES, hydrogens last, machine-learned potential, ±0.1 kcal/mol)

**N#CC[C@@H](O)/C=C\c1cccs1**

conformer: shape | energy above the lowest (kcal/mol)
1: C2-C3-C4-O5 -63°; C3-C4-O5-H16 77°; C3-C4-C6-C7 150°; C6-C7-C8-C9 29° | 0.00
2: C2-C3-C4-O5 174°; C3-C4-O5-H16 177°; C3-C4-C6-C7 121°; C6-C7-C8-C9 -44° | 0.12
3: C2-C3-C4-O5 174°; C3-C4-O5-H16 125°; C3-C4-C6-C7 156°; C6-C7-C8-C9 24° | 1.19
4: C2-C3-C4-O5 -66°; C3-C4-O5-H16 174°; C3-C4-C6-C7 111°; C6-C7-C8-C9 -36° | 1.41

**C#CCOC(=O)Cc1ccc(Cl)cc1**

1: C2-C3-O4-C5 -180°; C3-O4-C5-O6 2°; O4-C5-C7-C8 85°; C5-C7-C8-C9 84° | 0.00
2: C2-C3-O4-C5 179°; C3-O4-C5-O6 -2°; O4-C5-C7-C8 -86°; C5-C7-C8-C9 102° | 0.01
3: C2-C3-O4-C5 82°; C3-O4-C5-O6 5°; O4-C5-C7-C8 92°; C5-C7-C8-C9 82° | 0.10
4: C2-C3-O4-C5 -85°; C3-O4-C5-O6 0°; O4-C5-C7-C8 74°; C5-C7-C8-C9 -98° | 0.28
5: C2-C3-O4-C5 -179°; C3-O4-C5-O6 -1°; O4-C5-C7-C8 163°; C5-C7-C8-C9 -105° | 0.55

**CS(=O)(=O)c1ccc(C(N)=O)c(NS(=O)(=O)c2ccsc2NN)c1**

1: C1-S2-C5-C6 86°; C7-C8-C9-N10 26°; C8-C9-N10-H30 174°; C8-C12-N13-S14 -165°; C12-N13-S14-O15 -63°; hydrogen bond N13-H···O11 1.86 Å; hydrogen bond N22-H···O15 2.01 Å; hydrogen bond N23-H···O4 2.08 Å | 0.00
2: C1-S2-C5-C6 -110°; C7-C8-C9-N10 -26°; C8-C9-N10-H30 -173°; C8-C12-N13-S14 -121°; C12-N13-S14-O15 162°; hydrogen bond N13-H···O11 1.89 Å; hydrogen bond N22-H···O16 2.05 Å; hydrogen bond N23-H···O4 2.12 Å | 0.31
3: C1-S2-C5-C6 -115°; C7-C8-C9-N10 26°; C8-C9-N10-H30 19°; C8-C12-N13-S14 -169°; C12-N13-S14-O15 169°; hydrogen bond N13-H···O11 1.85 Å; hydrogen bond N22-H···O16 2.10 Å; hydrogen bond N23-H···O4 2.16 Å | 1.86
4: C1-S2-C5-C6 -105°; C7-C8-C9-N10 29°; C8-C9-N10-H30 14°; C8-C12-N13-S14 -143°; C12-N13-S14-O15 163°; hydrogen bond N13-H···O11 1.87 Å; hydrogen bond N22-H···O11 2.21 Å; hydrogen bond N23-H···O15 2.25 Å | 9.18

**CC#C[C@H]1C=C[C@@H](c2ccccc2)C=C1**

1: C6-C7-C8-C9 -117° | 0.00
2: C6-C7-C8-C9 62° | 0.03

**C#Cc1oc(-c2ccccc2)cc1OC(C)=O**

1: O4-C5-C6-C7 -180°; C12-C13-O14-C15 1°; C13-O14-C15-C16 180° | 0.00
2: O4-C5-C6-C7 2°; C12-C13-O14-C15 -107°; C13-O14-C15-C16 -179° | 0.69
3: O4-C5-C6-C7 0°; C12-C13-O14-C15 109°; C13-O14-C15-C16 -3° | 3.65

**CC(C)(C)C[C@@]1(C#CN2CCCSC2)CCCC[C@@H]1F**

1: C1-C2-C5-C6 165°; C2-C5-C6-C7 -72°; C5 on C6 equatorial; C7 on C6 axial; F20 on C19 equatorial | 0.00
2: C1-C2-C5-C6 79°; C2-C5-C6-C7 69°; C5 on C6 equatorial; C7 on C6 axial; F20 on C19 equatorial | 0.85
3: C1-C2-C5-C6 -168°; C2-C5-C6-C7 -167°; C5 on C6 equatorial; C7 on C6 axial; F20 on C19 equatorial | 1.75
4: C1-C2-C5-C6 -49°; C2-C5-C6-C7 -167°; C5 on C6 equatorial; C7 on C6 axial; F20 on C19 equatorial | 2.13
5: C1-C2-C5-C6 -52°; C2-C5-C6-C7 69° | 2.23